# Effects of one substituent (computed, isolated molecules, 298.15 K, ±2 kJ/mol)

## Bond dissociation enthalpy

substituent: molecule | product | bond dissociation enthalpy (kJ/mol)
- 4-cyanophenyl: N#Cc1ccc(N(C(=O)O)C2CO2)cc1 | N#Cc1ccc(N(C([O])=O)C2CO2)cc1 + [H] | 454
- 4-fluorophenyl: O=C(O)N(c1ccc(F)cc1)C1CO1 | [O]C(=O)N(c1ccc(F)cc1)C1CO1 + [H] | 456
- methoxy: CON(C(=O)O)C1CO1 | CON(C([O])=O)C1CO1 + [H] | 459
- acetoxy: CC(=O)ON(C(=O)O)C1CO1 | CC(=O)ON(C([O])=O)C1CO1 + [H] | 460
- H: O=C(O)NC1CO1 | [O]C(=O)NC1CO1 + [H] | 465

- 4-fluorophenyl: O=[N+]([O-])[SiH2]OCc1ccc(F)cc1 | O=[N+]([O-])[SiH2]O[CH]c1ccc(F)cc1 + [H] | 365
- aminomethyl: NCCO[SiH2][N+](=O)[O-] | NC[CH]O[SiH2][N+](=O)[O-] + [H] | 401
- phenoxy: O=[N+]([O-])[SiH2]OCOc1ccccc1 | O=[N+]([O-])[SiH2]O[CH]Oc1ccccc1 + [H] | 410
- bromo: O=[N+]([O-])[SiH2]OCBr | O=[N+]([O-])[SiH2]O[CH]Br + [H] | 412
- difluoromethyl: O=[N+]([O-])[SiH2]OCC(F)F | O=[N+]([O-])[SiH2]O[CH]C(F)F + [H] | 412

## Proton affinity

substituent: molecule | product | proton affinity (kJ/mol)
- chloro: ClCOCC1CC1 | ClC[OH+]CC1CC1 | 791
- vinyl: C=CCOCC1CC1 | C=CC[OH+]CC1CC1 | 846
- tert-butyl: CC(C)(C)COCC1CC1 | CC(C)(C)C[OH+]CC1CC1 | 855
- methoxycarbonyl: COC(=O)COCC1CC1 | COC(=O)C[OH+]CC1CC1 | 857
- hydroxymethyl: OCCOCC1CC1 | OCC[OH+]CC1CC1 | 859